Tautomers, computed (gas phase, 298.15 K, ±0.02 eV)

tautomer A	tautomer B	ΔH (A to B) (eV)	ΔG (A to B) (eV)
O=C(O)C(=O)C=CC(O)C(=O)O	O=C(O)C(=O)C=CC(O)=C(O)O	0.747	0.725
O=C(O)C(=O)C=CC(O)C(=O)O	O=C(O)C(=O)CC=C(O)C(=O)O	-0.274	-0.279
O=C(O)C(=O)C=CC(O)C(=O)O	O=C(O)C(=O)CCC(=O)C(=O)O	-0.392	-0.382
O=C(O)C(=O)C=CC(O)C(=O)O	O=C(O)C(O)=CC=C(O)C(=O)O	-0.413	-0.384
O=C(S)C=CC(O)C(=O)O	O=C(S)CCC(=O)C(=O)O	-0.418	-0.468
O=C(S)C=CC(O)C(=O)O	O=C(O)C(O)=CC=C(O)S	0.248	0.186
O=C(S)C=CC(O)C(=O)O	O=C(C=CC(O)=S)C(O)O	0.796	0.734
O=C(S)C=CC(O)C(=O)O	O=C(S)C=CC(O)=C(O)O	0.579	0.545
O=CC=CC(O)[N+](=O)[O-]	O=CC=CC(O)=[N+]([O-])O	0.110	0.123
O=CC=CC(O)[N+](=O)[O-]	O=[N+]([O-])C(O)=CC=CO	0.047	0.077
O=CC=CC(O)[N+](=O)[O-]	O=CCC=C(O)[N+](=O)[O-]	-0.068	-0.052
O=CC=CC(O)[N+](=O)[O-]	O=C(CC=CO)[N+](=O)[O-]	-0.006	0.012
C#CC(O)CC(=O)CBr	C#CC(O)C=C(O)CBr	0.399	0.394
C#CC(O)CC(=O)CBr	C#CC(O)CC(O)=CBr	0.321	0.333